Calculated reaction enthalpies from bond strengths (gas phase, 298.15 K, bond dissociation enthalpies in kJ/mol, ±3 kJ/mol)

O=C(O)CC(=O)CCC(=O)OC(F)(F)F + N -> NOC(F)(F)F + O=CCCC(=O)CC(=O)O: ΔH 227.7 kJ/mol
  broken: O-C in O=C(O)CC(=O)CCC(=O)OC(F)(F)F 437.2, N-H in N 448.6
  formed: O-N in NOC(F)(F)F 278.8, C-H in O=CCCC(=O)CC(=O)O 379.3